# Deprotonation enthalpies of C#Cc1cccc(NCS)c1, calculated (isolated molecules, 298.15 K, ±2 kJ/mol)

| ion formed | atom | deprotonation enthalpy (kJ/mol) |
| --- | --- | --- |
| C#Cc1cccc(NC[S-])c1 | S | 1432.6 |
| C#Cc1cccc([N-]CS)c1 | N | 1476.2 |
| [C-]#Cc1cccc(NCS)c1 | C | 1545.2 |